# Calculated reaction enthalpies from bond strengths (gas phase, 298.15 K, bond dissociation enthalpies in kJ/mol, from a machine-learned potential, ±1.9 kJ/mol)

CC(=S)C(C)(C)C + OO -> CC(=S)C(C)(C)O + CO; broken C-C in CC(=S)C(C)(C)C 282, O-O in OO 210; formed C-O in CC(=S)C(C)(C)O 330, C-O in CO 384; ΔH 492 - 714 = -222 kJ/mol

CC(=S)C(C)C + Cl -> CC(=S)Cl + CCC; broken C-C in CC(=S)C(C)C 343, Cl-H in Cl 431; formed C-Cl in CC(=S)Cl 332, C-H in CCC 412; ΔH 774 - 744 = 30 kJ/mol

CC(=S)C(F)(F)F + Br -> CC(=S)Br + FC(F)F; broken C-C in CC(=S)C(F)(F)F 362, Br-H in Br 365; formed C-Br in CC(=S)Br 271, C-H in FC(F)F 446; ΔH 727 - 717 = 10 kJ/mol

CC(=S)C(F)F + Cl -> CCl + FC(F)C=S; broken C-C in CC(=S)C(F)F 372, Cl-H in Cl 431; formed C-Cl in CCl 350, C-H in FC(F)C=S 395; ΔH 803 - 745 = 58 kJ/mol